**Calculated conformers (gas phase, atoms numbered as in the SMILES, hydrogens last, ±0.1 kcal/mol)**

NS(=O)(=O)c1ncnc2c1CCC[C@H]2F

conformer: shape | relative energy (kcal/mol)
1: H16-N1-S2-O3 175°; N1-S2-C5-N6 -7° | 0.00
2: H16-N1-S2-O3 -175°; N1-S2-C5-N6 8° | 1.15
3: H16-N1-S2-O3 -116°; N1-S2-C5-N6 109° | 4.15

NS(=O)(=O)c1ncnc2nnncc12

1: H15-N1-S2-O3 46°; N1-S2-C5-N6 0° | 0.00
2: H15-N1-S2-O3 123°; N1-S2-C5-N6 -102° | 3.07

NS(=O)(=O)c1ncncc1S[C@H]1CO[C@H]2CCOCC[C@@H]21

1: H22-N1-S2-O3 -179°; N1-S2-C5-N6 7°; C9-C10-S11-C12 71°; C10-S11-C12-C13 -70° | 0.00
2: H22-N1-S2-O3 -51°; N1-S2-C5-N6 -6°; C9-C10-S11-C12 -66°; C10-S11-C12-C13 169° | 1.06
3: H22-N1-S2-O3 147°; N1-S2-C5-N6 -133°; C9-C10-S11-C12 -67°; C10-S11-C12-C13 -171° | 2.29
4: H22-N1-S2-O3 150°; N1-S2-C5-N6 -122°; C9-C10-S11-C12 -93°; C10-S11-C12-C13 76° | 2.40
5: H22-N1-S2-O3 24°; N1-S2-C5-N6 41°; C9-C10-S11-C12 115°; C10-S11-C12-C13 -171° | 3.50

NS(=O)(=O)c1ncncc1S[C@H]1CO[C@@H]2CCOCC[C@H]21

1: H22-N1-S2-O3 179°; N1-S2-C5-N6 4°; C9-C10-S11-C12 -96°; C10-S11-C12-C13 80° | 0.00
2: H22-N1-S2-O3 55°; N1-S2-C5-N6 21°; C9-C10-S11-C12 17°; C10-S11-C12-C13 158° | 0.42
3: H22-N1-S2-O3 50°; N1-S2-C5-N6 4°; C9-C10-S11-C12 -96°; C10-S11-C12-C13 85° | 0.44
4: H22-N1-S2-O3 151°; N1-S2-C5-N6 -121°; C9-C10-S11-C12 -95°; C10-S11-C12-C13 79° | 2.14
5: H22-N1-S2-O3 -7°; N1-S2-C5-N6 112°; C9-C10-S11-C12 -20°; C10-S11-C12-C13 172° | 3.12